Geometry of C[C@]1(B(O)O)C[C@@H](Cl)[C@@H](C(=O)OCS(C)(=O)=O)CC1(S)S, C10H18BClO6S3, calculated (isolated molecules, Å, at the energy minimum):

Rotational constants (GHz): 0.402, 0.140, 0.131

39
C[C@]1(B(O)O)C[C@@H](Cl)[C@@H](C(=O)OCS(C)(=O)=O)CC1(S)S C10H18BClO6S3
H 4.4173 -0.6978 -0.8744
H -1.5524 4.2793 -0.1147
O -0.8931 2.3871 -0.4239
C 1.1602 0.7407 0.0586
S 3.3483 -0.0252 -1.3139
O 0.4426 -3.3089 1.7334
H 2.5429 0.0451 2.5379
H -4.3644 1.9437 -1.4736
C -1.9157 3.3551 -0.5569
H 2.4409 -3.7742 0.3557
H 3.5931 -2.6195 1.0355
O -2.9650 2.4952 1.6905
H 1.5838 1.7404 -0.0125
C 1.7444 -1.7251 0.2938
C -0.2677 -0.9694 -1.1479
O -4.2014 4.1352 0.2822
H 0.8870 0.5243 -2.0697
B 0.9055 -2.0278 1.6275
C -0.8527 1.4274 -1.3710
S -3.3823 2.9653 0.4054
H -0.0890 -3.4931 2.5082
H 3.3796 -2.7382 -0.7174
C -4.1624 1.6385 -0.4516
H 0.1748 -1.3622 3.3390
C 0.2838 0.4530 -1.1578
Cl -1.5406 -1.1041 0.1332
H -2.2099 3.4974 -1.5938
C 2.3016 -0.2777 0.1851
O -1.6338 1.3583 -2.2836
C 0.8291 -1.9927 -0.9235
H 0.3874 -2.9843 -0.8300
H -5.0890 1.4612 0.0909
H -0.8015 -1.1648 -2.0736
O 0.7269 -1.0889 2.6047
C 2.8636 -2.7782 0.2421
H 0.5597 0.7015 0.9665
H -3.5235 0.7610 -0.4184
H 1.4499 -1.9893 -1.8244
S 3.4222 0.2117 1.5424